# Deprotonation enthalpies, calculated (isolated molecules, 298.15 K, ±2 kJ/mol)

## CSCC(C)(C)C(=O)O

| ion formed | atom | deprotonation enthalpy (kJ/mol) |
| --- | --- | --- |
| CSCC(C)(C)C(=O)[O-] | O | 1415.5 |

## C=C(C)CCOO

| ion formed | atom | deprotonation enthalpy (kJ/mol) |
| --- | --- | --- |
| C=C(C)CCO[O-] | O | 1540.4 |

## O=C(NCc1cc2c(nn1)CCC2)Nc1ccc2ncccc2c1

| ion formed | atom | deprotonation enthalpy (kJ/mol) |
| --- | --- | --- |
| O=C([N-]c1ccc2ncccc2c1)NCc1cc2c(nn1)CCC2 | N | 1409.1 |
| O=C([N-]Cc1cc2c(nn1)CCC2)Nc1ccc2ncccc2c1 | N | 1427.2 |

## C=CC(N)O

| ion formed | atom | deprotonation enthalpy (kJ/mol) |
| --- | --- | --- |
| C=CC(N)[O-] | O | 1539.8 |
| C=CC([NH-])O | N | 1591.0 |

## O=C(O)COc1nnsc1Cl

| ion formed | atom | deprotonation enthalpy (kJ/mol) |
| --- | --- | --- |
| O=C([O-])COc1nnsc1Cl | O | 1389.6 |
| O=C(O)[CH-]Oc1nnsc1Cl | C | 1502.3 |

## CC(=O)C(CF)CCN(C)C

| ion formed | atom | deprotonation enthalpy (kJ/mol) |
| --- | --- | --- |
| CC(=O)[C-](CF)CCN(C)C | C | 1504.8 |
| [CH2-]C(=O)C(CF)CCN(C)C | C | 1519.9 |

## O=C(C[SiH3])C(=O)CBr

| ion formed | atom | deprotonation enthalpy (kJ/mol) |
| --- | --- | --- |
| O=C([CH-][SiH3])C(=O)CBr | C | 1409.0 |

## NCCC=CCc1ccccc1

| ion formed | atom | deprotonation enthalpy (kJ/mol) |
| --- | --- | --- |
| [NH-]CCC=CCc1ccccc1 | N | 1628.5 |

## C#CC1COC(c2ccccc2)C1

| ion formed | atom | deprotonation enthalpy (kJ/mol) |
| --- | --- | --- |
| [C-]#CC1COC(c2ccccc2)C1 | C | 1564.5 |

## COCC(=O)C=CC(O)c1ccc(C)cc1

| ion formed | atom | deprotonation enthalpy (kJ/mol) |
| --- | --- | --- |
| CO[CH-]C(=O)C=CC(O)c1ccc(C)cc1 | C | 1457.0 |
| COCC(=O)C=CC([O-])c1ccc(C)cc1 | O | 1493.5 |